# Computed enthalpies of isomers (isolated molecules, 298.15 K, machine-learned potential, ±0.2 kcal/mol)

## C8H14O3

{"isomer": "CC(=O)O[C@H]1CCC[C@@H](C)O1", "delta_h_relative_to_the_lowest_isomer_listed_kcal_per_mol": 0.5}
{"isomer": "CC(=O)O[C@H]1CCC[C@H](C)O1", "delta_h_relative_to_the_lowest_isomer_listed_kcal_per_mol": 0.0}

## C11H11ClO2

{"isomer": "O=C1O[C@H](Cl)C[C@@H]1Cc1ccccc1", "delta_h_relative_to_the_lowest_isomer_listed_kcal_per_mol": 1.2}
{"isomer": "O=C1O[C@H](Cl)C[C@H]1Cc1ccccc1", "delta_h_relative_to_the_lowest_isomer_listed_kcal_per_mol": 0.0}

## C5H4O3S

{"isomer": "O=C(O)c1ccc(S)o1", "delta_h_relative_to_the_lowest_isomer_listed_kcal_per_mol": 16.9}
{"isomer": "CSC1=CC(=O)OC1=O", "delta_h_relative_to_the_lowest_isomer_listed_kcal_per_mol": 11.5}
{"isomer": "O=C(O)c1cscc1O", "delta_h_relative_to_the_lowest_isomer_listed_kcal_per_mol": 0.0}